## Proton affinities, computed (isolated molecules, 298.15 K, ±2 kJ/mol)

### CCc1cocc1C=O

ion formed,atom,proton affinity (kJ/mol)
CCc1cocc1C=[OH+],O,846.8

### CCc1cocc1CN

ion formed,atom,proton affinity (kJ/mol)
CCc1cocc1C[NH3+],N,919.9

### CCc1cocc1N

ion formed,atom,proton affinity (kJ/mol)
CCc1cocc1[NH3+],N,877.4

### CN(C)c1cocc1F

ion formed,atom,proton affinity (kJ/mol)
C[NH+](C)c1cocc1F,N,907.8

### CN(C)c1cocc1N

ion formed,atom,proton affinity (kJ/mol)
C[NH+](C)c1cocc1N,N,942.2
CN(C)c1cocc1[NH3+],N,893.0

### CN(C)c1cocc1S

ion formed,atom,proton affinity (kJ/mol)
C[NH+](C)c1cocc1S,N,929.2

### COC(=O)c1ccoc1

ion formed,atom,proton affinity (kJ/mol)
COC(=[OH+])c1ccoc1,O,839.5
C[OH+]C(=O)c1ccoc1,O,750.4

### COc1ccoc1

ion formed,atom,proton affinity (kJ/mol)
C[OH+]c1ccoc1,O,760.3

### COc1cocc1C#N

ion formed,atom,proton affinity (kJ/mol)
COc1cocc1C#[NH+],N,816.3
C[OH+]c1cocc1C#N,O,726.9

### COc1cocc1C=O

ion formed,atom,proton affinity (kJ/mol)
COc1cocc1C=[OH+],O,870.3

### COc1cocc1CN

ion formed,atom,proton affinity (kJ/mol)
COc1cocc1C[NH3+],N,941.8

### COc1cocc1CO

ion formed,atom,proton affinity (kJ/mol)
C[OH+]c1cocc1CO,O,826.6
COc1cocc1C[OH2+],O,826.4